# Calculated reaction energies (gas phase, 298.15 K, from a machine-learned potential, ±3 kJ/mol)

reaction	type	reaction enthalpy (kJ/mol)
CC#CC=C(O)CCN + [H][H] -> CC#CCC(O)CCN	hydrogenation of the C=C bond	-86
CC#CC=C(O)CCN + [H][H] -> CC=CC=C(O)CCN	hydrogenation of the C#C bond to C=C	-164
CC#CC=C(O)CCN + Br -> CC#CCC(O)(Br)CCN	addition of hydrogen bromide to the C=C bond	-40
CC#CC=C(O)CCN + C=CC=C -> CC#CC1CC=CCC1(O)CCN	Diels-Alder reaction with 1,3-butadiene	-136
O=C1NC(Br)C1[N+](=O)[O-] + ClCl -> O=C1NC(Br)C1(Cl)[N+](=O)[O-] + Cl	chlorination of a saturated carbon	-92
O=C1NC(Br)C1[N+](=O)[O-] -> O=C1NC=C1[N+](=O)[O-] + Br	loss of hydrogen bromide	139
O=C1NC(Br)C1[N+](=O)[O-] + 3 [H][H] -> NC1C(=O)NC1Br + 2 O	reduction of the nitro group with hydrogen	-465
O=C1NC(Br)C1[N+](=O)[O-] + ClCl -> O=C1NC(Cl)(Br)C1[N+](=O)[O-] + Cl	chlorination of a saturated carbon	-96
CSc1cnc(OC(C)=O)cn1 + O -> CC(=O)O + CSc1cnc(O)cn1	hydrolysis of the C(=O)-O bond	-26
CSc1cnc(OC(C)=O)cn1 + O[N+](=O)[O-] -> CSc1ncc(OC(C)=O)nc1[N+](=O)[O-] + O	nitration of the aromatic ring with nitric acid	-102
CSc1cnc(OC(C)=O)cn1 + ClCl -> CSc1cnc(OC(C)=O)c(Cl)n1 + Cl	chlorination of the aromatic ring	-123
CSc1cnc(OC(C)=O)cn1 + OO -> CC(=O)Oc1cnc(S(C)=O)cn1 + O	oxidation of the sulfur atom with hydrogen peroxide	-200